# Enthalpies of isomers (computed, isolated molecules, 298.15 K)

## C4H6ClNO2 (±0.8 kJ/mol)

isomer	relative enthalpy (kJ/mol)
O=C(CCl)/N=C/CO	0.0
O=C(CCl)/N=C\CO	7.5

## C12H22O3S (±1.1 kJ/mol)

isomer	relative enthalpy (kJ/mol)
C[C@H]1CC[C@@H]2COC[C@H](S(C)(=O)=O)[C@H]2CC1	0.0
C[C@H]1CC[C@H]2COC[C@@H](S(C)(=O)=O)[C@@H]2CC1	0.4
C[C@H]1CC[C@H]2COC[C@H](S(C)(=O)=O)[C@@H]2CC1	2.1
C[C@H]1CC[C@H]2COC[C@@H](S(C)(=O)=O)[C@H]2CC1	7.3

## C13H14O3 (±1.1 kJ/mol)

isomer	relative enthalpy (kJ/mol)
Cc1ccc([C@H]2C(=O)OC[C@@H]2[C@@H]2CO2)cc1	0.0
Cc1ccc([C@H]2C(=O)OC[C@@H]2[C@H]2CO2)cc1	1.4
Cc1ccc([C@H]2C(=O)OC[C@H]2[C@@H]2CO2)cc1	2.8
Cc1ccc([C@H]2C(=O)OC[C@H]2[C@H]2CO2)cc1	3.0

## C8H14O2S (±0.9 kJ/mol)

isomer	relative enthalpy (kJ/mol)
CO[C@H]1C[C@H](SC)CCC1=O	0.0
CO[C@H]1C[C@@H](SC)CCC1=O	3.0

## C8H14BFN2O2 (±3 kJ/mol)

isomer	relative enthalpy (kJ/mol)
CN[C@]1(C#N)CC[C@H](B(O)O)C[C@H]1F	0.0
CCCOB(O)c1c[nH]nc1CCF	33.9

## C8H12O3S (±0.9 kJ/mol)

isomer	relative enthalpy (kJ/mol)
C#CCCC(=O)C[C@H](O)[S@](C)=O	0.0
C#CCCC(=O)C[C@H](O)[S@@](C)=O	4.1